## Computed bonds broken and formed (isolated molecules, 298.15 K, bond dissociation enthalpies in kcal/mol, from a machine-learned potential, ±0.6 kcal/mol)

CSc1cccc(NC(=O)CN(C)C)c1 + S → CSc1cccc(NC(=O)CS)c1 + CNC; broken C-N in CSc1cccc(NC(=O)CN(C)C)c1 78.6, S-H in S 90.9; formed C-S in CSc1cccc(NC(=O)CS)c1 71.3, N-H in CNC 93.8; ΔH 169.5 - 165.1 = 4.4 kcal/mol

CSc1cccc(NC(=O)Cc2ccccc2)c1 + ClCl → CSc1cccc(NC(=O)CCl)c1 + Clc1ccccc1; broken C-C in CSc1cccc(NC(=O)Cc2ccccc2)c1 100.1, Cl-Cl in ClCl 57.8; formed C-Cl in CSc1cccc(NC(=O)CCl)c1 79.7, C-Cl in Clc1ccccc1 96.9; ΔH 157.9 - 176.6 = -18.7 kcal/mol

Cc1cccc(NC(=O)CC(C)C)c1 + S → CC(C)CS + Cc1cccc(NC=O)c1; broken C-C in Cc1cccc(NC(=O)CC(C)C)c1 87.9, S-H in S 90.9; formed C-S in CC(C)CS 75.0, C-H in Cc1cccc(NC=O)c1 93.8; ΔH 178.8 - 168.8 = 10.0 kcal/mol

Cc1cccc(NC(=O)CCN)c1 + [H][H] → C + NCCC(=O)Nc1ccccc1; broken C-C in Cc1cccc(NC(=O)CCN)c1 102.9, H-H in [H][H] 104.1; formed C-H in C 104.7, C-H in NCCC(=O)Nc1ccccc1 112.3; ΔH 207.0 - 217.0 = -10.0 kcal/mol

Cc1cccc(NC(=O)CCc2ccccc2)c1 + CCl → CCCC(=O)Nc1cccc(C)c1 + Clc1ccccc1; broken C-C in Cc1cccc(NC(=O)CCc2ccccc2)c1 104.2, C-Cl in CCl 83.6; formed C-C in CCCC(=O)Nc1cccc(C)c1 89.6, C-Cl in Clc1ccccc1 96.9; ΔH 187.8 - 186.5 = 1.3 kcal/mol